# Reaction thermochemistry (computed, gas phase, 298.15 K, ±3 kJ/mol)

{"reaction": "O=C1C=CC=CC1[N+](=O)[O-] + water, O = O=C1C=CC(O)CC1[N+](=O)[O-]", "heat_of_reaction_kj_per_mol": -34.5}
{"reaction": "O=C1C=CC=CC1[N+](=O)[O-] + hydrogen, [H][H] = O=[N+]([O-])C1C=CC=CC1O", "heat_of_reaction_kj_per_mol": -66.1}
{"reaction": "N=C(CC(=O)O)OC[SiH3] + methylamine, CN = CNC(=O)CC(=N)OC[SiH3] + water, O", "heat_of_reaction_kj_per_mol": -28.1}
{"reaction": "N=C(CC(=O)O)OC[SiH3] + hydrogen, [H][H] = NC(CC(=O)O)OC[SiH3]", "heat_of_reaction_kj_per_mol": -56.6}
{"reaction": "COP(=O)(OC)OC=CCN(C)C + water, O = CN(C)CC=CO + COP(=O)(O)OC", "heat_of_reaction_kj_per_mol": -23.6}
{"reaction": "COP(=O)(OC)OC=CCN(C)C + methane, C = CC=COP(=O)(OC)OC + trimethylamine, CN(C)C", "heat_of_reaction_kj_per_mol": 14.5}
{"reaction": "O=C(C=CCBr)Cc1ccccc1 + hydrogen chloride, Cl = O=C(Cc1ccccc1)CC(Cl)CBr", "heat_of_reaction_kj_per_mol": -63.7}
{"reaction": "O=C(C=CCBr)Cc1ccccc1 + methanol, CO = COC(O)(C=CCBr)Cc1ccccc1", "heat_of_reaction_kj_per_mol": -36.7}
{"reaction": "CN(CC(C)(C)C)C(=O)CC(F)(F)F + methane, C = CC(=O)N(C)CC(C)(C)C + CC(F)(F)F", "heat_of_reaction_kj_per_mol": -9.2}
{"reaction": "CN(CC(C)(C)C)C(=O)CC(F)(F)F + chlorine, ClCl = CN(C(=O)CC(F)(F)F)C(Cl)C(C)(C)C + hydrogen chloride, Cl", "heat_of_reaction_kj_per_mol": -123.8}
{"reaction": "ON=CCOC(F)(F)F + hydrogen, [H][H] = ONCCOC(F)(F)F", "heat_of_reaction_kj_per_mol": -68.1}
{"reaction": "ON=CCOC(F)(F)F + chlorine, ClCl = ON=CC(Cl)OC(F)(F)F + hydrogen chloride, Cl", "heat_of_reaction_kj_per_mol": -111.8}